Electron affinities of radicals (computed, isolated molecules, 298.15 K, machine-learned potential, ±0.02 eV)

| radical | anion | electron affinity (eV) |
| --- | --- | --- |
| CN(C)C[N]CC1CC1 | CN(C)C[N-]CC1CC1 | 1.045 |